A distorted molecule, calculated positions (Å) and forces (eV/Å, ±0.009). Atoms in the order of the SMILES, hydrogens last

**O=[N+]([O-])c1ccc([C@@H]2N[C@@H]2[SiH3])cc1**

Energy above the relaxed shape: 5.92 eV

atom  x (Å)  y (Å)  z (Å)  Fx (eV/Å)  Fy (eV/Å)  Fz (eV/Å)
O1    0.44   4.41   1.50   -6.28      10.02      15.51
N2    0.77   3.85   0.68   7.66       -10.52     -19.40
O3    1.40   4.27   -0.38  -1.05      0.65       2.31
C4    0.61   2.31   0.45   -3.24      6.92       9.16
C5    1.12   1.77   -0.52  4.51       -7.14      -11.40
C6    1.01   0.30   -0.56  0.20       0.53       -1.26
C7    0.35   -0.51  0.40   1.92       4.81       1.23
C8    0.23   -1.91  0.40   4.61       -2.74      1.82
N9    0.72   -2.58  -0.97  -2.47      2.03       1.39
C10   -0.71  -2.54  -0.39  -3.61      -3.53      -1.47
Si11  -2.17  -1.69  -1.42  3.26       -2.05      0.62
C12   0.04   0.18   1.59   4.47       8.83       -9.97
C13   0.16   1.70   1.57   -1.84      -5.25      1.91
H14   1.56   2.30   -1.50  -0.96      -1.25      2.84
H15   1.45   -0.22  -1.44  -0.48      0.43       0.74
H16   0.69   -2.46  1.36   -1.37      1.35       -2.22
H17   1.07   -3.47  -0.74  0.50       -1.15      0.49
H18   -1.05  -3.52  0.12   0.44       1.29       -1.20
H19   -1.57  -0.54  -1.90  0.64       1.90       -0.93
H20   -2.44  -2.62  -2.45  -0.42      -0.70      -0.89
H21   -3.27  -1.41  -0.66  -2.07      0.43       1.54
H22   -0.35  -0.14  2.33   -4.76      -4.74      9.45
H23   -0.23  2.26   2.42   0.35       -0.13      -0.27